# Deprotonation enthalpies of CC(C)(C)C1CCC(O)CC1, calculated (gas phase, 298.15 K, ±0.5 kcal/mol)

ion formed: atom; deprotonation enthalpy (kcal/mol)
CC(C)(C)C1CCC([O-])CC1: O; 373.3